Enthalpies of isomers, computed (gas phase, 298.15 K)

**C9H13F (±1.9 kJ/mol)**

isomer: relative enthalpy (kJ/mol)
- C=C(C)[C@H]1C[C@H]1/C=C/CF: 113.7
- C#CCC[C@H](F)C1CCC1: 157.1
- C=CC[C@H]1CCC=C1CF: 34.8
- F[C@H]1C=CCC[C@H]1C1CC1: 37.5
- CC(C)[C@@H]1C=C[C@@H](F)C=C1: 0.0
- C=CC[C@H]1C=CCC[C@@H]1F: 7.4
- C#CC[C@H](F)CC1CCC1: 159.8
- C=CCC1=CCC[C@H]1CF: 30.8
- C=CC/C(=C\CF)C1CC1: 136.6

**C8H13NO (±1.9 kJ/mol)**

- CC(C)(C)[C@H](C=O)CC#N: 0.0
- CC[C@H](CC=O)CCC#N: 4.3
- CC(C)C[C@H](C#N)[C@H]1CO1: 93.5
- C#CCC[C@H](CN)CC=O: 167.7
- C#CCC[C@H](C=O)N(C)C: 214.4

**C7H5FS (±1.7 kJ/mol)**

- CC#Cc1ccc(F)s1: 149.0
- Fc1ccc(C=S)cc1: 0.0
- C#CCc1ccc(F)s1: 180.0
- FC1=C[C@H]1c1cccs1: 248.8

**C16H26N4O3 (±4 kJ/mol)**

- Cc1cc(CC(O)O)n(/C=N/[C@H]2CCC[C@H]3CNC[C@@H](O)[C@@H]32)n1: 0.0
- CO[C@]1(C(=O)c2nc(CCO)n[nH]2)CNCC[C@H]2CCCC[C@@H]21: 38.0
- CC(C)[C@]1(N(CNC(=O)c2cnno2)C2CCCC2)CCCO1: 153.3

**C6H8OS (±1.5 kJ/mol)**

- C=C/C=C(/C=O)SC: 91.7
- CCc1ccc(S)o1: 23.1
- CCc1ccc(O)s1: 4.0
- CSc1ccc(C)o1: 31.1
- O=C1C=CC[C@H](S)C1: 0.0
- CSc1cocc1C: 40.5
- COCc1cccs1: 47.0
- C=C/C=C/C(=O)SC: 47.5

**C8H14O2S (±2 kJ/mol)**

- CC(=O)C[C@H]1CC[C@H]1[S@@](C)=O: 78.1
- CC(C)(C)C1=CCCS1(=O)=O: 0.0
- C=C(C)[C@H]1CC[C@@H]1S(C)(=O)=O: 81.2
- C[S@](=O)[C@H]1CC[C@H]([C@H]2CO2)C1: 127.1
- CS(=O)(=O)[C@H]1CC[C@@H]1C1CC1: 119.2

**C4H9NOS (±1.4 kJ/mol)**

- CS[C@H]1N[C@@H]1CO: 9.3
- CN(C)[C@H]1O[C@H]1S: 39.0
- OCC[C@H]1N[C@@H]1S: 0.0
- COC[C@H]1N[C@@H]1S: 50.3
- CS[C@H]1O[C@@H]1CN: 11.5

**C13H18N2 (±3 kJ/mol)**

- c1cnc2c(c1)CCN[C@H]1CCCC[C@@H]21: 0.0
- CC(C)(C)c1cccc(/C=N/[C@H]2CN2)c1: 131.2
- c1nc2c(cc1C[C@H]1CCCN1)CCC2: 15.8
- C(=C\[C@H]1CCCCNC1)/c1ccccn1: 96.4
- C=C[C@H]1CCCc2cc(NN)ccc2C1: 130.4
- C=Cc1ccc(C)cc1C(=C)[C@H](C)NN: 192.5
- c1ccc2c(c1)CCCC[C@H]1NCN[C@H]21: 39.2
- c1cc2c(cn1)C[C@H](NCC1CC1)CC2: 101.1